Calculated bonds broken and formed (gas phase, 298.15 K, bond dissociation enthalpies in kJ/mol, ±2 kJ/mol)

CSCC(C)(C)C(F)(F)F + hydrogen, [H][H] -> fluoroform, FC(F)F + CSCC(C)C: ΔH -8 kJ/mol
  broken: C-C in CSCC(C)(C)C(F)(F)F 402, H-H in hydrogen, [H][H] 435
  formed: C-H in fluoroform, FC(F)F 446, C-H in CSCC(C)C 399